**Calculated tautomers (isolated molecules, 298.15 K, from a machine-learned potential, ±0.02 eV)**

tautomer A,tautomer B,ΔH (A to B) (eV),ΔG (A to B) (eV)
CS(=O)C=CC1=CC=CC(=S)C1,CS(=O)C=Cc1cccc(S)c1,-0.939,-0.947